**Deprotonation enthalpies of CC(=O)NC(=COC(F)(F)F)C(S)Sc1nnno1, calculated (gas phase, 298.15 K, machine-learned potential, ±0.03 eV)**

| ion formed | atom | deprotonation enthalpy (eV) |
| --- | --- | --- |
| CC(=O)NC(=COC(F)(F)F)C([S-])Sc1nnno1 | S | 13.712 |
| CC(=O)[N-]C(=COC(F)(F)F)C(S)Sc1nnno1 | N | 14.238 |
| [CH2-]C(=O)NC(=COC(F)(F)F)C(S)Sc1nnno1 | C | 15.265 |